# Calculated conformers (gas phase, atoms numbered as in the SMILES, hydrogens last, ±0.4 kJ/mol)

## CO[C@H]1C[C@@H]2CCO[C@@H]2C1

conformer: shape, energy above the lowest (kJ/mol)
1: C1-O2-C3-C4 172°, 0.0
2: C1-O2-C3-C4 171°, 1.6
3: C1-O2-C3-C4 74°, 3.9
4: C1-O2-C3-C4 -72°, 11.3
5: C1-O2-C3-C4 -54°, 18.7

## C=C(/C=C/C#N)OC(C)=O

1: C1-C2-C3-C4 -179°; C1-C2-O7-C8 40°; C2-O7-C8-C9 179°, 0.0
2: C1-C2-C3-C4 30°; C1-C2-O7-C8 -126°; C2-O7-C8-C9 -177°, 9.6
3: C1-C2-C3-C4 -30°; C1-C2-O7-C8 -32°; C2-O7-C8-C9 -179°, 13.8
4: C1-C2-C3-C4 -31°; C1-C2-O7-C8 -70°; C2-O7-C8-C9 -179°, 14.9
5: C1-C2-C3-C4 176°; C1-C2-O7-C8 94°; C2-O7-C8-C9 -6°, 16.4

17
C=C(/C=C/C#N)OC(C)=O conformer 1, 0.0 kJ/mol
C 1.26 -0.19 1.86
C 0.81 -0.12 0.60
C 1.66 0.20 -0.52
C 1.23 0.29 -1.79
C 2.12 0.61 -2.86
N 2.82 0.87 -3.74
O -0.50 -0.40 0.22
C -1.56 0.01 0.99
C -2.83 -0.41 0.33
O -1.45 0.61 2.02
H 0.63 -0.43 2.70
H 2.31 0.01 2.03
H 2.71 0.37 -0.29
H 0.20 0.12 -2.04
H -2.82 -1.49 0.16
H -2.92 0.07 -0.64
H -3.67 -0.14 0.96

17
C=C(/C=C/C#N)OC(C)=O conformer 2, 9.6 kJ/mol
C -2.10 -0.47 -0.55
C -0.78 -0.35 -0.37
C 0.13 0.43 -1.20
C -0.24 1.53 -1.87
C 0.67 2.23 -2.72
N 1.39 2.80 -3.42
O -0.18 -1.12 0.63
C 0.56 -0.44 1.55
C 1.20 -1.40 2.51
O 0.65 0.75 1.56
H -2.69 -1.08 0.12
H -2.58 0.01 -1.38
H 1.15 0.08 -1.27
H -1.23 1.94 -1.78
H 1.89 -2.04 1.97
H 0.44 -2.03 2.96
H 1.72 -0.84 3.28

17
C=C(/C=C/C#N)OC(C)=O conformer 3, 13.8 kJ/mol
C -0.71 -1.48 -0.85
C -0.32 -0.30 -0.36
C -0.97 0.97 -0.64
C -1.62 1.25 -1.78
C -2.28 2.49 -1.98
N -2.83 3.50 -2.16
O 0.78 -0.09 0.46
C 1.20 -1.03 1.36
C 2.38 -0.50 2.11
O 0.69 -2.10 1.52
H -0.19 -2.40 -0.62
H -1.59 -1.51 -1.46
H -0.91 1.73 0.14
H -1.65 0.54 -2.60
H 2.09 0.40 2.66
H 2.75 -1.26 2.80
H 3.17 -0.21 1.41

17
C=C(/C=C/C#N)OC(C)=O conformer 4, 14.9 kJ/mol
C 1.58 -0.29 1.05
C 0.55 0.14 0.33
C 0.62 0.97 -0.87
C 1.57 1.89 -1.08
C 1.62 2.64 -2.29
N 1.68 3.27 -3.26
O -0.76 -0.18 0.69
C -1.16 -1.48 0.53
C -2.60 -1.62 0.94
O -0.46 -2.35 0.11
H 1.44 -0.91 1.92
H 2.59 -0.05 0.75
H -0.17 0.83 -1.60
H 2.33 2.09 -0.34
H -2.89 -2.66 0.86
H -2.72 -1.27 1.97
H -3.22 -1.00 0.31

## C=C(/C=C\C#N)OC(C)=O

1: C1-C2-C3-C4 -174°; C1-C2-O7-C8 -103°; C2-O7-C8-C9 -179°, 0.0
2: C1-C2-C3-C4 19°; C1-C2-O7-C8 -124°; C2-O7-C8-C9 -180°, 11.8
3: C1-C2-C3-C4 -22°; C1-C2-O7-C8 -51°; C2-O7-C8-C9 -180°, 17.2
4: C1-C2-C3-C4 175°; C1-C2-O7-C8 -84°; C2-O7-C8-C9 -11°, 30.0

17
C=C(/C=C\C#N)OC(C)=O conformer 1, 0.0 kJ/mol
C -1.05 -0.67 -2.20
C -0.45 -0.01 -1.21
C -0.55 1.43 -1.06
C 0.10 2.23 -0.19
C 1.03 1.80 0.81
N 1.79 1.51 1.63
O 0.38 -0.70 -0.33
C -0.16 -0.98 0.90
C 0.83 -1.70 1.75
O -1.27 -0.64 1.21
H -1.65 -0.13 -2.92
H -0.95 -1.74 -2.29
H -1.22 1.91 -1.76
H -0.08 3.29 -0.21
H 1.27 -2.52 1.19
H 1.63 -1.01 2.02
H 0.34 -2.06 2.64

17
C=C(/C=C\C#N)OC(C)=O conformer 2, 11.8 kJ/mol
C -1.91 -0.28 -0.47
C -0.58 -0.27 -0.37
C 0.39 0.30 -1.29
C 0.19 1.23 -2.24
C -1.06 1.86 -2.51
N -2.07 2.38 -2.76
O -0.02 -1.01 0.68
C 0.81 -0.33 1.52
C 1.33 -1.24 2.59
O 1.05 0.84 1.40
H -2.41 0.19 -1.31
H -2.50 -0.77 0.28
H 1.40 -0.07 -1.18
H 1.02 1.56 -2.86
H 0.50 -1.63 3.17
H 1.84 -2.08 2.13
H 2.01 -0.69 3.23

17
C=C(/C=C\C#N)OC(C)=O conformer 3, 17.2 kJ/mol
C 0.22 -1.23 1.08
C 0.11 -0.44 0.00
C -0.10 -0.85 -1.38
C 0.18 -2.04 -1.95
C 0.76 -3.15 -1.27
N 1.23 -4.07 -0.75
O 0.22 0.95 0.08
C -0.53 1.63 1.00
C -0.25 3.10 0.88
O -1.30 1.12 1.77
H 0.36 -0.81 2.06
H 0.15 -2.30 0.97
H -0.50 -0.08 -2.02
H -0.04 -2.19 -2.99
H 0.82 3.27 0.97
H -0.79 3.64 1.65
H -0.55 3.45 -0.11

17
C=C(/C=C\C#N)OC(C)=O conformer 4, 30.0 kJ/mol
C -0.33 0.02 -2.22
C 0.13 0.40 -1.02
C -0.34 1.60 -0.35
C -0.03 2.02 0.89
C 0.79 1.32 1.83
N 1.41 0.80 2.66
O 1.16 -0.30 -0.42
C 0.93 -1.44 0.31
C -0.51 -1.75 0.64
O 1.86 -2.10 0.63
H -1.10 0.60 -2.71
H 0.06 -0.85 -2.71
H -1.02 2.21 -0.93
H -0.45 2.94 1.25
H -1.00 -0.88 1.07
H -1.05 -2.03 -0.26
H -0.52 -2.57 1.34

## ClC/C=C/C=C/C=C/c1ccncc1

1: Cl1-C2-C3-C4 -117°; C3-C4-C5-C6 178°; C5-C6-C7-C8 179°; C7-C8-C9-C10 179°, 0.0
2: Cl1-C2-C3-C4 -1°; C3-C4-C5-C6 179°; C5-C6-C7-C8 179°; C7-C8-C9-C10 0°, 2.9
3: Cl1-C2-C3-C4 118°; C3-C4-C5-C6 -19°; C5-C6-C7-C8 -178°; C7-C8-C9-C10 -170°, 13.2
4: Cl1-C2-C3-C4 -117°; C3-C4-C5-C6 179°; C5-C6-C7-C8 -26°; C7-C8-C9-C10 -12°, 13.8
5: Cl1-C2-C3-C4 -1°; C3-C4-C5-C6 -29°; C5-C6-C7-C8 180°; C7-C8-C9-C10 0°, 16.2

## ClC/C=C/C=C/C=C\c1ccncc1

1: Cl1-C2-C3-C4 -117°; C3-C4-C5-C6 -180°; C5-C6-C7-C8 -175°; C7-C8-C9-C10 40°, 0.0
2: Cl1-C2-C3-C4 -2°; C3-C4-C5-C6 180°; C5-C6-C7-C8 -176°; C7-C8-C9-C10 -142°, 3.3
3: Cl1-C2-C3-C4 -115°; C3-C4-C5-C6 -26°; C5-C6-C7-C8 175°; C7-C8-C9-C10 -40°, 12.6
4: Cl1-C2-C3-C4 -116°; C3-C4-C5-C6 -179°; C5-C6-C7-C8 -36°; C7-C8-C9-C10 -42°, 16.5

## ClC/C=C/C=C\C=C/c1ccncc1

1: Cl1-C2-C3-C4 116°; C3-C4-C5-C6 -179°; C5-C6-C7-C8 -173°; C7-C8-C9-C10 -142°, 0.0
2: Cl1-C2-C3-C4 0°; C3-C4-C5-C6 178°; C5-C6-C7-C8 174°; C7-C8-C9-C10 -39°, 2.2
3: Cl1-C2-C3-C4 117°; C3-C4-C5-C6 -171°; C5-C6-C7-C8 48°; C7-C8-C9-C10 -142°, 8.7
4: Cl1-C2-C3-C4 -114°; C3-C4-C5-C6 -171°; C5-C6-C7-C8 48°; C7-C8-C9-C10 -145°, 10.3
5: Cl1-C2-C3-C4 -6°; C3-C4-C5-C6 169°; C5-C6-C7-C8 -48°; C7-C8-C9-C10 141°, 10.9